# Calculated effects of one substituent (isolated molecules, 298.15 K, from a machine-learned potential, ±0.6 kcal/mol)

## Bond dissociation enthalpy

| substituent | molecule | product | bond dissociation enthalpy (kcal/mol) |
| --- | --- | --- | --- |
| cyclopropyl | O=NOc1ccc(C2CC2)o1 | O=NOc1c[c]c(C2CC2)o1 + [H] | 120.0 |
| formyl | O=Cc1ccc(ON=O)o1 | O=Cc1[c]cc(ON=O)o1 + [H] | 120.5 |
| amino | Nc1ccc(ON=O)o1 | Nc1[c]cc(ON=O)o1 + [H] | 120.6 |
| bromo | O=NOc1ccc(Br)o1 | O=NOc1c[c]c(Br)o1 + [H] | 121.0 |
| chloro | O=NOc1ccc(Cl)o1 | O=NOc1c[c]c(Cl)o1 + [H] | 121.2 |

| substituent | molecule | product | bond dissociation enthalpy (kcal/mol) |
| --- | --- | --- | --- |
| tert-butyl | CC(C)(C)c1ccc2cccc(Cl)c2c1 | CC(C)(C)c1c[c]c2cccc(Cl)c2c1 + [H] | 112.9 |
| H | 1-chloronaphthalene, Clc1cccc2ccccc12 | Clc1cccc2[c]cccc12 + [H] | 113.2 |
| formyl | O=Cc1ccc2cccc(Cl)c2c1 | O=Cc1c[c]c2cccc(Cl)c2c1 + [H] | 113.3 |
| trifluoromethyl | FC(F)(F)c1ccc2cccc(Cl)c2c1 | FC(F)(F)c1c[c]c2cccc(Cl)c2c1 + [H] | 113.8 |
| cyano | N#Cc1ccc2cccc(Cl)c2c1 | N#Cc1c[c]c2cccc(Cl)c2c1 + [H] | 113.8 |

## Proton affinity

| substituent | molecule | product | proton affinity (kcal/mol) |
| --- | --- | --- | --- |
| hydroxy | NC(C(=O)OCO)c1ccccc1 | NC(C(=[OH+])OCO)c1ccccc1 | 211.1 |
| acetyl | CC(=O)COC(=O)C(N)c1ccccc1 | CC(=O)COC(=[OH+])C(N)c1ccccc1 | 214.7 |
| methyl | CCOC(=O)C(N)c1ccccc1 | CCOC(=[OH+])C(N)c1ccccc1 | 215.0 |
| cyclopropyl | NC(C(=O)OCC1CC1)c1ccccc1 | NC(C(=[OH+])OCC1CC1)c1ccccc1 | 216.1 |
| acetamido | CC(=O)NCOC(=O)C(N)c1ccccc1 | CC(=O)NCOC(=[OH+])C(N)c1ccccc1 | 216.4 |